## Vibrations of CCO[C@H]1CCOCO1, C6H12O3 (calculated, gas phase, harmonic)

Frequencies (harmonic, cm-1): 52, 86, 131, 208, 252, 262, 332, 404, 418, 475, 565, 625, 721, 821, 856, 902, 916, 936, 1005, 1021, 1039, 1094, 1107, 1141, 1162, 1185, 1193, 1218, 1257, 1282, 1306, 1342, 1370, 1388, 1392, 1408, 1417, 1442, 1451, 1474, 1494, 1508, 1510, 1525, 1538, 3001, 3006, 3023, 3040, 3050, 3066, 3069, 3122, 3128, 3131, 3135, 3155
Zero-point energy: 485.4 kJ/mol
Entropy at 298.15 K (vibrations below 60 cm^-1 counted as 60): 388.2 J/(mol K)
Rotational constants (GHz): 3.152, 1.054, 0.987